Proton affinities, calculated (gas phase, 298.15 K, ±3 kJ/mol)

CC(C)(C)C12CCSCC1CCC2F

ion formed: atom; proton affinity (kJ/mol)
- CC(C)(C)C12CC[SH+]CC1CCC2F: S; 879

CC(C)(C)C12COC(C(N)=O)CC1CCS2

- CC(C)(C)C12COC(C(N)=[OH+])CC1CCS2: O; 894
- CC(C)(C)C12COC(C(N)=O)CC1CC[SH+]2: S; 885
- CC(C)(C)C12C[OH+]C(C(N)=O)CC1CCS2: O; 871

CC(C)(C)C12NCSCC1CCCC2C(N)=O

- CC(C)(C)C12[NH2+]CSCC1CCCC2C(N)=O: N; 1005
- CC(C)(C)C12NC[SH+]CC1CCCC2C(N)=O: S; 899